**Conformers, computed (isolated molecules, atoms numbered as in the SMILES, hydrogens last, from a machine-learned potential, ±0.1 kcal/mol)**

C=C[C@@H](O/C=C/[N+](=O)[O-])C(N)=O:

| conformer | shape | relative energy (kcal/mol) |
| --- | --- | --- |
| 1 | C1-C2-C3-O4 2°; C2-C3-O4-C5 -166°; C3-O4-C5-C6 -3°; C5-C6-N7-O8 1°; C2-C3-C10-N11 -91° | 0.00 |
| 2 | C1-C2-C3-O4 1°; C2-C3-O4-C5 -82°; C3-O4-C5-C6 176°; C5-C6-N7-O8 -180°; C2-C3-C10-N11 -120° | 0.46 |
| 3 | C1-C2-C3-O4 139°; C2-C3-O4-C5 -75°; C3-O4-C5-C6 2°; C5-C6-N7-O8 0°; C2-C3-C10-N11 -106° | 0.49 |
| 4 | C1-C2-C3-O4 123°; C2-C3-O4-C5 -68°; C3-O4-C5-C6 -179°; C5-C6-N7-O8 180°; C2-C3-C10-N11 -109° | 1.13 |

CC(C)[C@@H]1CCC(=O)[C@@H](Br)C1:

| conformer | shape | relative energy (kcal/mol) |
| --- | --- | --- |
| 1 | C1-C2-C4-C5 -168° | 0.00 |
| 2 | C1-C2-C4-C5 -57° | 0.01 |
| 3 | C1-C2-C4-C5 179° | 2.58 |
| 4 | C1-C2-C4-C5 -71° | 3.93 |
| 5 | C1-C2-C4-C5 171° | 4.10 |

CC(C)[C@@H]1CCC(=O)[C@H](Br)C1:

| conformer | shape | relative energy (kcal/mol) |
| --- | --- | --- |
| 1 | C1-C2-C4-C5 68° | 0.00 |
| 2 | C1-C2-C4-C5 -56° | 0.02 |
| 3 | C1-C2-C4-C5 -57° | 1.02 |
| 4 | C1-C2-C4-C5 -177° | 2.37 |
| 5 | C1-C2-C4-C5 -57° | 2.44 |

O=C(/C=C(/O)Oc1ccccc1)CC(F)F:

| conformer | shape | relative energy (kcal/mol) |
| --- | --- | --- |
| 1 | O1-C2-C3-C4 175°; C3-C4-O5-H18 169°; C3-C4-O6-C7 118°; C4-O6-C7-C8 157°; O1-C2-C13-C14 13° | 0.00 |
| 2 | O1-C2-C3-C4 -175°; C3-C4-O5-H18 169°; C3-C4-O6-C7 111°; C4-O6-C7-C8 166°; O1-C2-C13-C14 -8° | 0.13 |
| 3 | O1-C2-C3-C4 177°; C3-C4-O5-H18 5°; C3-C4-O6-C7 -137°; C4-O6-C7-C8 -142°; O1-C2-C13-C14 7° | 0.28 |
| 4 | O1-C2-C3-C4 180°; C3-C4-O5-H18 8°; C3-C4-O6-C7 -145°; C4-O6-C7-C8 -126°; O1-C2-C13-C14 -75° | 0.30 |
| 5 | O1-C2-C3-C4 174°; C3-C4-O5-H18 0°; C3-C4-O6-C7 172°; C4-O6-C7-C8 -65°; O1-C2-C13-C14 -75° | 1.26 |